Bonds broken and formed, computed (gas phase, 298.15 K, bond dissociation enthalpies in kJ/mol, machine-learned potential, ±3 kJ/mol):

CC(=O)c1cccc(NCC(F)(F)F)c1 + Br -> CC(=O)c1cccc(NCBr)c1 + FC(F)F: ΔH 21.3 kJ/mol
  broken: C-C in CC(=O)c1cccc(NCC(F)(F)F)c1 375.1, Br-H in Br 364.7
  formed: C-Br in CC(=O)c1cccc(NCBr)c1 272.4, C-H in FC(F)F 446.1

COc1cc(NC(C)=O)cc(Br)n1 + F -> CC(=O)Nc1cc(F)nc(Br)c1 + CO: ΔH 44.8 kJ/mol
  broken: C-O in COc1cc(NC(C)=O)cc(Br)n1 442.8, F-H in F 570.3
  formed: C-F in CC(=O)Nc1cc(F)nc(Br)c1 530.2, O-H in CO 438.1